**Conformers of COC(=O)c1cc(S)no1, computed (gas phase, atoms numbered as in the SMILES, hydrogens last, machine-learned potential, ±0.1 kcal/mol)**

conformer,shape,relative energy (kcal/mol)
1,C1-O2-C3-O4 0°; O2-C3-C5-C6 179°; C6-C7-S8-H15 -180°,0.00
2,C1-O2-C3-O4 0°; O2-C3-C5-C6 0°; C6-C7-S8-H15 180°,0.46
3,C1-O2-C3-O4 0°; O2-C3-C5-C6 -180°; C6-C7-S8-H15 -1°,1.17
4,C1-O2-C3-O4 0°; O2-C3-C5-C6 0°; C6-C7-S8-H15 -4°,1.73